# Bond strengths of OC(S)Cl, computed (gas phase, 298.15 K, from a machine-learned potential, ±0.4 kcal/mol)

bond: radicals formed; bond dissociation enthalpy (kcal/mol)
C-S: O[CH]Cl + [SH] (sulfanyl radical); 70.1
C-Cl: O[CH]S + [Cl] (chlorine atom); 77.9
S-H: OC([S])Cl + [H] (hydrogen atom); 87.7
C-O: [OH] (hydroxyl radical) + S[CH]Cl; 91.3
C-H: O[C](S)Cl + [H] (hydrogen atom); 94.5
O-H: [O]C(S)Cl + [H] (hydrogen atom); 103.6